Computed conformers (gas phase, atoms numbered as in the SMILES, hydrogens last, ±0.4 kJ/mol)

**O=[N+]([O-])[C@H]1CCC[C@@H](OS(=O)(=O)O)C1**

conformer: shape, relative energy (kJ/mol)
- 1: O1-N2-C4-C5 -61°; C7-C8-O9-S10 -97°; C8-O9-S10-O11 175°; O9-S10-O13-H23 -83°; N2 on C4 equatorial; O9 on C8 equatorial, 0.00
- 2: O1-N2-C4-C5 -62°; C7-C8-O9-S10 -73°; C8-O9-S10-O11 -24°; O9-S10-O13-H23 88°; N2 on C4 equatorial; O9 on C8 equatorial, 1.39
- 3: O1-N2-C4-C5 -63°; C7-C8-O9-S10 -93°; C8-O9-S10-O11 -63°; O9-S10-O13-H23 -88°; N2 on C4 equatorial; O9 on C8 equatorial, 6.24
- 4: O1-N2-C4-C5 -66°; C7-C8-O9-S10 50°; C8-O9-S10-O11 30°; O9-S10-O13-H23 -86°; N2 on C4 equatorial; O9 on C8 equatorial, 11.03

**CN(C)CC(=S)c1ccc([N+](=O)[O-])cc1**

- 1: C1-N2-C4-C5 173°; N2-C4-C5-S6 129°; C4-C5-C7-C8 162°; C9-C10-N11-O12 1°, 0.00
- 2: C1-N2-C4-C5 174°; N2-C4-C5-S6 132°; C4-C5-C7-C8 159°; C9-C10-N11-O12 177°, 0.00
- 3: C1-N2-C4-C5 67°; N2-C4-C5-S6 -112°; C4-C5-C7-C8 -11°; C9-C10-N11-O12 -179°, 1.10

**CC(=O)O[C@H]1NC(=O)[C@@H]1B(O)O**

- 1: C1-C2-O4-C5 179°; C2-O4-C5-N6 70°; C7-C9-B10-O11 -148°; C9-B10-O11-H19 -180°; C9-B10-O12-H20 -5°; hydrogen bond O12-H···O8 2.20 Å, 0.00
- 2: C1-C2-O4-C5 -177°; C2-O4-C5-N6 -173°; C7-C9-B10-O11 29°; C9-B10-O11-H19 -3°; C9-B10-O12-H20 -1°; hydrogen bond O12-H···O3 1.99 Å, 0.91
- 3: C1-C2-O4-C5 -177°; C2-O4-C5-N6 -175°; C7-C9-B10-O11 -151°; C9-B10-O11-H19 -1°; C9-B10-O12-H20 179°; hydrogen bond O11-H···O3 1.90 Å, 7.54
- 4: C1-C2-O4-C5 178°; C2-O4-C5-N6 69°; C7-C9-B10-O11 -77°; C9-B10-O11-H19 177°; C9-B10-O12-H20 -176°, 23.08

**O=[N+]([O-])/C=C/C=N/CCl**

- 1: O1-N2-C4-C5 1°; C4-C5-C6-N7 179°; C6-N7-C8-Cl9 -113°, 0.00
- 2: O1-N2-C4-C5 1°; C4-C5-C6-N7 -3°; C6-N7-C8-Cl9 -114°, 6.56
- 3: O1-N2-C4-C5 180°; C4-C5-C6-N7 180°; C6-N7-C8-Cl9 179°, 8.49
- 4: O1-N2-C4-C5 2°; C4-C5-C6-N7 -1°; C6-N7-C8-Cl9 -180°, 15.62